Electron affinities of radicals, calculated (isolated molecules, 298.15 K, from a machine-learned potential, ±0.6 kcal/mol):

radical: anion; electron affinity (kcal/mol)
CC1=CC=C(c2ccccc2)[N]1: Cc1ccc(-c2ccccc2)[n-]1; 49.6
[O]CCCOC(=O)OCOC(F)(F)F: O=C(OCCC[O-])OCOC(F)(F)F; 52.6